Electron affinities of radicals, calculated (isolated molecules, 298.15 K, ±0.5 kcal/mol)

radical: anion; electron affinity (kcal/mol)
- CC(C[NH])c1ccco1: CC(C[NH-])c1ccco1; 22.2